Electron affinities of radicals, calculated (gas phase, 298.15 K, ±0.02 eV)

radical	anion	electron affinity (eV)
COC(=O)c1cc([NH])on1	COC(=O)c1cc([NH-])on1	2.388
COC(=O)c1cc(C[O])on1	COC(=O)c1cc(C[O-])on1	2.624
[CH2]S(=O)(=O)c1cc(C(=O)OC)on1	[CH2-]S(=O)(=O)c1cc(C(=O)OC)on1	2.830
COC(=O)c1cc([S])no1	COC(=O)c1cc([S-])no1	3.012